# Computed conformers (isolated molecules, atoms numbered as in the SMILES, hydrogens last, ±0.4 kJ/mol)

## CSNC(=O)NN(C)C

conformer	shape	relative energy (kJ/mol)
1	C1-S2-N3-C4 71°; S2-N3-C4-O5 2°; N3-C4-N6-N7 -20°; C4-N6-N7-C8 -89°	0.0
2	C1-S2-N3-C4 77°; S2-N3-C4-O5 -6°; N3-C4-N6-N7 19°; C4-N6-N7-C8 95°	1.1
3	C1-S2-N3-C4 80°; S2-N3-C4-O5 -173°; N3-C4-N6-N7 170°; C4-N6-N7-C8 71°	5.0
4	C1-S2-N3-C4 -77°; S2-N3-C4-O5 172°; N3-C4-N6-N7 -168°; C4-N6-N7-C8 -156°	11.8
5	C1-S2-N3-C4 -114°; S2-N3-C4-O5 -145°; N3-C4-N6-N7 34°; C4-N6-N7-C8 -142°	14.8

## CC(=O)OC/C(=N/O)C1CCC1

conformer	shape	relative energy (kJ/mol)
1	C1-C2-O4-C5 -180°; C2-O4-C5-C6 137°; O4-C5-C6-N7 120°; C6-N7-O8-H18 179°; C5-C6-C9-C10 -106°	0.0
2	C1-C2-O4-C5 178°; C2-O4-C5-C6 -165°; O4-C5-C6-N7 -121°; C6-N7-O8-H18 -180°; C5-C6-C9-C10 2°	0.2
3	C1-C2-O4-C5 180°; C2-O4-C5-C6 174°; O4-C5-C6-N7 114°; C6-N7-O8-H18 -179°; C5-C6-C9-C10 -10°	0.4
4	C1-C2-O4-C5 -180°; C2-O4-C5-C6 -165°; O4-C5-C6-N7 -114°; C6-N7-O8-H18 179°; C5-C6-C9-C10 -108°	5.4
5	C1-C2-O4-C5 -180°; C2-O4-C5-C6 175°; O4-C5-C6-N7 113°; C6-N7-O8-H18 179°; C5-C6-C9-C10 -10°	6.3

## CC(=O)OC/C(=N\O)C1CCC1

conformer	shape	relative energy (kJ/mol)
1	C1-C2-O4-C5 179°; C2-O4-C5-C6 92°; O4-C5-C6-N7 -178°; C6-N7-O8-H18 179°; C5-C6-C9-C10 177°	0.0
2	C1-C2-O4-C5 -179°; C2-O4-C5-C6 -174°; O4-C5-C6-N7 -175°; C6-N7-O8-H18 179°; C5-C6-C9-C10 68°	1.6
3	C1-C2-O4-C5 -179°; C2-O4-C5-C6 -85°; O4-C5-C6-N7 -178°; C6-N7-O8-H18 -179°; C5-C6-C9-C10 -171°	2.3
4	C1-C2-O4-C5 -178°; C2-O4-C5-C6 106°; O4-C5-C6-N7 173°; C6-N7-O8-H18 -179°; C5-C6-C9-C10 -77°	3.1